Tautomeric equilibria (computed, gas phase, 298.15 K, ±1.2 to 3 kJ/mol)

tautomer A: tautomer B; ΔH (A to B) (kJ/mol); ΔG (A to B) (kJ/mol)
C=C(O)O[SiH2]OCC#N: CC(=O)O[SiH2]OCC#N; -107; -109
C=C(O)O[SiH2]OCC(=N)O: CC(=O)O[SiH2]OCC(N)=O; -159; -160
CC(=O)O[SiH2]OC=C(N)O: CC(=O)O[SiH2]OCC(N)=O; -100; -100
C=C(O)O[SiH2]OC=C(N)O: CC(=O)O[SiH2]OCC(N)=O; -201; -207
C=C(O)O[SiH2]OCC(N)=O: CC(=O)O[SiH2]OCC(N)=O; -107; -111
C=C(O)[SiH2]OCc1ccc([N+](=O)[O-])cc1: CC(=O)[SiH2]OCc1ccc([N+](=O)[O-])cc1; -25; -28
CC(C)[SiH2]OC=CO: CC(C)[SiH2]OCC=O; -19; -19
C=C(O)O[SiH2]OCCC: CCCO[SiH2]OC(C)=O; -107; -106
COC(O)=CO[SiH3]: COC(=O)CO[SiH3]; -109; -108
COC[SiH2]OCC=C(C)O: COC[SiH2]OCCC(C)=O; -51; -50
C=C(O)CCO[SiH2]COC: COC[SiH2]OCCC(C)=O; -43; -48
C=C(O)[SiH2]OC: CO[SiH2]C(C)=O; -25; -30
CO[SiH2]C(=N)O: CO[SiH2]C(N)=O; -43; -45
C=C(O)N[SiH2]OC: CO[SiH2]NC(C)=O; -98; -100
CO[SiH2]N=C(C)O: CO[SiH2]NC(C)=O; -51; -53
C=C(O)O[SiH2]OC: CO[SiH2]OC(C)=O; -106; -106
CS(=O)(=O)CO[SiH2]C=C(O)O: CS(=O)(=O)CO[SiH2]CC(=O)O; -67; -67